# Bonds broken and formed (calculated, isolated molecules, 298.15 K, bond dissociation enthalpies in kcal/mol, machine-learned potential, ±0.6 kcal/mol)

O=C(O)c1cncc(-c2ccccc2)c1 + Cl → O=C(O)Cl + c1ccc(-c2cccnc2)cc1
Broken: C-C in O=C(O)c1cncc(-c2ccccc2)c1 106.5, Cl-H in Cl 103.0
Formed: C-Cl in O=C(O)Cl 84.1, C-H in c1ccc(-c2cccnc2)cc1 113.0
ΔH = 209.5 - 197.1 = 12.4 kcal/mol